Geometry of C[C@@H]1CN[C@@H](C#N)O1, C5H8N2O (calculated, gas phase, Å, at the energy minimum):

Rotational constants (GHz): 4.199, 1.536, 1.414

16
C[C@@H]1CN[C@@H](C#N)O1
H 1.187 -0.480 1.138
O -0.814 -0.625 0.667
H -0.175 1.083 2.547
C 0.715 0.441 -0.783
H -1.153 0.704 -1.566
N -0.460 -0.032 -1.529
H -0.592 2.003 1.097
H 0.880 1.498 -0.970
C 0.166 1.368 1.554
H 1.591 -0.114 -1.113
C 0.403 0.143 0.705
H -2.033 -1.253 -0.843
N 0.389 -3.295 -1.015
C -0.214 -2.319 -0.880
H 1.089 1.938 1.655
C -0.979 -1.061 -0.665